## Bond strengths (computed, gas phase, 298.15 K, ±1.8 kJ/mol)

### C=CC(C)CN

bond  radicals formed                      bond dissociation enthalpy (kJ/mol)
C-H   [CH]=CC(C)CN + hydrogen atom, [H]    464.3
C-H   C=[C]C(C)CN + hydrogen atom, [H]     451.0
C-H   [CH2]C(C=C)CN + hydrogen atom, [H]   426.1
N-H   C=CC(C)C[NH] + hydrogen atom, [H]    419.9
C-C   vinyl radical, [CH]=C + C[CH]CN      419.2
C-H   C=CC(C)[CH]N + hydrogen atom, [H]    383.6
C-N   [CH2]C(C)C=C + amino radical, [NH2]  362.7
C-H   C=C[C](C)CN + hydrogen atom, [H]     354.8
C-C   C=C[CH]CN + methyl radical, [CH3]    318.9
C-C   C=C[CH]C + [CH2]N                    281.2

### N=CCCC(=O)O

bond  radicals formed                      bond dissociation enthalpy (kJ/mol)
C-O   N=CCC[C]=O + hydroxyl radical, [OH]  459.8
O-H   N=CCCC([O])=O + hydrogen atom, [H]   459.2
C-H   N=[C]CCC(=O)O + hydrogen atom, [H]   403.9
C-H   N=CC[CH]C(=O)O + hydrogen atom, [H]  398.1
C-C   [CH2]CC=N + O=[C]O                   396.0
N-H   [N]=CCCC(=O)O + hydrogen atom, [H]   380.4
C-C   [CH]=N + [CH2]CC(=O)O                377.9
C-H   N=C[CH]CC(=O)O + hydrogen atom, [H]  371.3
C-C   [CH2]C=N + [CH2]C(=O)O               322.1

### CS(=O)(=O)OCCF

bond  radicals formed                          bond dissociation enthalpy (kJ/mol)
C-F   [CH2]COS(C)(=O)=O + fluorine atom, [F]   472.0
C-H   [CH2]S(=O)(=O)OCCF + hydrogen atom, [H]  439.0
C-H   CS(=O)(=O)OC[CH]F + hydrogen atom, [H]   419.3
C-H   CS(=O)(=O)O[CH]CF + hydrogen atom, [H]   411.8
C-C   [CH2]OS(C)(=O)=O + [CH2]F                384.1
C-O   CS([O])(=O)=O + [CH2]CF                  367.1
O-S   C[S](=O)=O + [O]CCF                      342.3
C-S   methyl radical, [CH3] + O=[S](=O)OCCF    329.7